Reaction enthalpies from bond strengths, calculated (gas phase, 298.15 K, bond dissociation enthalpies in kJ/mol, ±2 kJ/mol)

O=C(O)c1cnc(C2CC2)nc1 + OO -> O=C(O)c1cnc(O)nc1 + OC1CC1; broken C-C in O=C(O)c1cnc(C2CC2)nc1 481, O-O in OO 210; formed C-O in O=C(O)c1cnc(O)nc1 500, C-O in OC1CC1 430; ΔH 691 - 930 = -239 kJ/mol

O=C(O)c1cnc(CO)nc1 + S -> O=C(O)S + OCc1ncccn1; broken C-C in O=C(O)c1cnc(CO)nc1 450, S-H in S 380; formed C-S in O=C(O)S 327, C-H in OCc1ncccn1 482; ΔH 830 - 809 = 21 kJ/mol

O=C(O)c1cnc(S)nc1 + F -> O=C(O)F + Sc1ncccn1; broken C-C in O=C(O)c1cnc(S)nc1 453, F-H in F 570; formed C-F in O=C(O)F 509, C-H in Sc1ncccn1 482; ΔH 1023 - 991 = 32 kJ/mol